Proton affinities, computed (isolated molecules, 298.15 K, ±0.5 kcal/mol):

CC(C)C1CCOCO1

{"ion_formed": "CC(C)C1CCOC[OH+]1", "atom": "O", "proton_affinity_kcal_per_mol": 198.3}
{"ion_formed": "CC(C)C1CC[OH+]CO1", "atom": "O", "proton_affinity_kcal_per_mol": 196.3}

CC(C)C1CCS1

{"ion_formed": "CC(C)C1CC[SH+]1", "atom": "S", "proton_affinity_kcal_per_mol": 204.4}

CC(C)C1CCSCN1

{"ion_formed": "CC(C)C1CCSC[NH2+]1", "atom": "N", "proton_affinity_kcal_per_mol": 225.7}
{"ion_formed": "CC(C)C1CC[SH+]CN1", "atom": "S", "proton_affinity_kcal_per_mol": 208.0}

CC(C)C1CCc2cnc3c(c2C1)CC3

{"ion_formed": "CC(C)C1CCc2c[nH+]c3c(c2C1)CC3", "atom": "N", "proton_affinity_kcal_per_mol": 234.2}